Conformers (computed, isolated molecules, atoms numbered as in the SMILES, hydrogens last, from a machine-learned potential, ±0.004 eV)

**N#Cc1nc(OC(F)(F)F)nnc1CCC(N)=O**

conformer	shape	ΔE (eV)
1	N4-C5-O6-C7 -179°; C5-O6-C7-F8 61°; N12-C13-C14-C15 -58°; C13-C14-C15-C16 -62°; C14-C15-C16-N17 -174°	0.000
2	N4-C5-O6-C7 180°; C5-O6-C7-F8 62°; N12-C13-C14-C15 -60°; C13-C14-C15-C16 -63°; C14-C15-C16-N17 -171°	0.001
3	N4-C5-O6-C7 -179°; C5-O6-C7-F8 -63°; N12-C13-C14-C15 -55°; C13-C14-C15-C16 -61°; C14-C15-C16-N17 -178°	0.001
4	N4-C5-O6-C7 177°; C5-O6-C7-F8 -178°; N12-C13-C14-C15 96°; C13-C14-C15-C16 179°; C14-C15-C16-N17 176°	0.109

**C=C[C@H](Br)O/C=C/c1ccc(C(F)(F)F)cc1**

conformer	shape	ΔE (eV)
1	C1-C2-C3-Br4 -111°; C2-C3-O5-C6 -164°; C3-O5-C6-C7 -7°; C6-C7-C8-C9 -26°; C10-C11-C12-F13 -94°	0.000
2	C1-C2-C3-Br4 119°; C2-C3-O5-C6 -171°; C3-O5-C6-C7 162°; C6-C7-C8-C9 157°; C10-C11-C12-F13 28°	0.018
3	C1-C2-C3-Br4 -111°; C2-C3-O5-C6 -172°; C3-O5-C6-C7 162°; C6-C7-C8-C9 -25°; C10-C11-C12-F13 -93°	0.022
4	C1-C2-C3-Br4 -110°; C2-C3-O5-C6 -171°; C3-O5-C6-C7 -176°; C6-C7-C8-C9 -169°; C10-C11-C12-F13 -87°	0.023
5	C1-C2-C3-Br4 -109°; C2-C3-O5-C6 -169°; C3-O5-C6-C7 -162°; C6-C7-C8-C9 -157°; C10-C11-C12-F13 40°	0.025

**C=C[C@H](Br)O/C=C\c1ccc(C(F)(F)F)cc1**

conformer	shape	ΔE (eV)
1	C1-C2-C3-Br4 125°; C2-C3-O5-C6 -166°; C3-O5-C6-C7 -171°; C6-C7-C8-C9 -170°; C10-C11-C12-F13 -132°	0.000
2	C1-C2-C3-Br4 126°; C2-C3-O5-C6 -166°; C3-O5-C6-C7 -175°; C6-C7-C8-C9 -172°; C10-C11-C12-F13 73°	0.001
3	C1-C2-C3-Br4 -112°; C2-C3-O5-C6 -170°; C3-O5-C6-C7 176°; C6-C7-C8-C9 179°; C10-C11-C12-F13 14°	0.009
4	C1-C2-C3-Br4 -111°; C2-C3-O5-C6 -171°; C3-O5-C6-C7 -173°; C6-C7-C8-C9 174°; C10-C11-C12-F13 -113°	0.010